Distorted molecules: calculated positions (Å) and forces (eV/Å, ±0.009); atoms in the order of the SMILES, hydrogens last

## COC(=O)/C=C\C(=O)CB(O)O

Energy above the relaxed shape: 0.162 eV

atom x y z Fx Fy Fz
C1 -0.119 1.896 -2.867 0.032 0.002 -0.031
O2 0.635 2.153 -1.675 -0.016 0.000 -0.022
C3 0.626 1.151 -0.791 -0.018 -0.036 0.024
O4 0.034 0.109 -0.959 0.024 0.025 -0.004
C5 1.427 1.479 0.405 0.029 0.025 -0.004
C6 1.513 0.629 1.431 -0.010 -0.016 -0.010
C7 0.858 -0.718 1.497 0.045 0.080 -0.018
O8 1.569 -1.706 1.438 -0.077 0.035 0.009
C9 -0.621 -0.810 1.724 -1.078 2.132 -0.196
B10 -1.310 -1.896 0.792 -0.078 0.092 -0.035
O11 -0.657 -3.000 0.357 0.023 0.001 0.015
O12 -2.623 -1.715 0.482 0.013 -0.006 -0.004
H13 -1.162 1.720 -2.622 -0.009 -0.001 0.011
H14 -0.010 2.785 -3.477 -0.004 -0.004 0.011
H15 0.280 1.025 -3.381 -0.009 0.009 0.014
H16 1.958 2.420 0.407 -0.014 -0.018 -0.002
H17 2.140 0.873 2.280 0.002 0.004 0.006
H18 -0.751 -1.142 2.761 -0.038 0.086 -0.015
H19 -1.152 0.256 1.619 1.191 -2.393 0.255
H20 0.267 -2.978 0.638 -0.004 -0.006 -0.005
H21 -2.949 -2.432 -0.066 -0.005 -0.010 0.001

## O/C(=C/C1CCC1)Cc1ccc(Cl)cc1

Energy above the relaxed shape: 1.840 eV

atom x y z Fx Fy Fz
O1 -0.532 0.520 -2.765 -0.829 -1.858 0.276
C2 -0.741 0.558 -1.397 -0.398 -2.042 -3.648
C3 -0.475 1.630 -0.770 2.223 5.095 4.294
C4 -0.583 1.800 0.775 -2.208 -0.904 -1.376
C5 0.671 2.033 1.612 -0.987 2.901 0.027
C6 -0.197 3.012 2.542 0.727 0.559 -1.610
C7 -1.236 3.155 1.308 0.643 -3.047 2.611
C8 -1.275 -0.727 -0.927 -0.918 -0.297 -0.678
C9 -0.225 -1.762 -0.809 0.656 -2.333 -1.020
C10 0.593 -1.934 0.374 -7.387 7.000 -1.964
C11 1.471 -2.820 0.421 6.817 -5.160 2.821
C12 1.738 -3.675 -0.626 1.265 -1.165 0.330
Cl13 3.019 -4.924 -0.533 -0.880 0.974 0.142
C14 0.988 -3.605 -1.740 -0.511 -2.541 -2.866
C15 -0.062 -2.708 -1.886 0.776 1.945 2.627
H16 -0.040 1.273 -3.003 0.834 1.366 -0.474
H17 0.081 2.541 -1.232 -1.207 -1.715 0.345
H18 -1.241 0.917 1.150 1.331 1.474 -0.218
H19 1.436 2.646 1.100 -0.450 -0.399 -0.084
H20 1.151 1.247 2.093 0.692 -1.577 0.715
H21 0.295 3.975 2.830 -0.408 -0.954 -0.022
H22 -0.529 2.454 3.408 -0.488 0.174 0.095
H23 -2.308 3.154 1.573 0.541 0.013 -0.366
H24 -0.958 3.956 0.714 0.392 1.598 -1.149
H25 -1.763 -0.556 -0.007 -0.504 -0.014 1.137
H26 -2.061 -1.079 -1.632 0.558 0.325 0.311
H27 0.365 -1.187 1.156 0.460 -0.719 -0.167
H28 2.073 -2.904 1.344 -0.201 -0.162 -0.614
H29 1.145 -4.431 -2.509 -0.149 1.409 0.863
H30 -0.635 -2.662 -2.782 -0.390 0.056 -0.341

## C=C(C)[C@H]1CC[C@@H](F)CC1

Energy above the relaxed shape: 0.147 eV

atom x y z Fx Fy Fz
C1 1.297 -0.875 -2.561 -0.015 0.011 0.012
C2 0.704 -0.002 -1.742 0.021 -0.014 -0.011
C3 0.452 1.416 -2.169 -0.015 0.015 0.024
C4 0.270 -0.413 -0.358 -0.097 0.028 0.006
C5 0.988 0.383 0.737 -3.443 0.315 0.404
C6 0.582 -0.104 2.124 -0.069 0.027 0.002
C7 -0.919 -0.054 2.315 0.011 0.008 0.015
F8 -1.318 1.290 2.294 0.000 -0.014 0.007
C9 -1.664 -0.784 1.217 0.001 0.009 -0.021
C10 -1.246 -0.295 -0.166 0.009 0.002 -0.008
H11 1.479 -1.897 -2.256 0.002 -0.005 0.006
H12 1.611 -0.589 -3.556 0.005 0.000 -0.011
H13 0.962 2.122 -1.513 -0.005 -0.004 -0.007
H14 -0.611 1.658 -2.132 0.011 -0.004 -0.002
H15 0.803 1.581 -3.185 0.007 -0.001 -0.016
H16 0.540 -1.468 -0.234 0.006 -0.018 0.000
H17 1.981 0.304 0.620 3.640 -0.313 -0.419
H18 0.733 1.440 0.645 -0.071 -0.001 0.011
H19 1.061 0.494 2.901 -0.004 -0.008 -0.005
H20 0.903 -1.139 2.265 0.010 -0.012 0.004
H21 -1.200 -0.437 3.297 -0.001 -0.002 -0.003
H22 -1.446 -1.851 1.316 -0.002 -0.004 0.005
H23 -2.736 -0.655 1.367 0.000 -0.002 0.002
H24 -1.548 0.748 -0.277 0.006 -0.018 0.000
H25 -1.763 -0.867 -0.938 -0.007 0.000 0.005

## CC(C)(C)COCCC(=O)O

Energy above the relaxed shape: 11.128 eV

atom x y z Fx Fy Fz
C1 -0.980 2.688 0.668 -7.144 8.333 1.585
C2 -0.490 1.444 0.806 7.096 -2.438 -2.548
C3 -1.200 0.548 1.681 13.689 2.685 6.434
C4 1.063 1.788 1.318 -3.647 -5.270 6.400
C5 -0.294 0.855 -0.630 0.300 0.013 3.719
O6 0.399 -0.368 -0.393 1.108 1.775 -4.046
C7 0.753 -0.764 -1.805 -20.182 -15.988 16.285
C8 1.059 -2.363 -1.459 11.639 6.166 -5.444
C9 0.292 -3.335 -1.021 -13.864 -2.633 6.990
O10 -1.056 -3.112 -0.924 5.099 -0.623 -2.371
O11 0.610 -4.244 -0.100 4.610 -0.047 -1.065
H12 -1.190 3.248 1.782 0.389 -1.512 -2.803
H13 -2.031 2.644 0.172 0.998 0.086 0.979
H14 -0.587 3.527 0.092 1.153 -0.651 -0.111
H15 -0.564 -0.365 1.754 -0.224 0.416 0.024
H16 -1.965 0.208 1.463 -13.398 -4.731 -4.041
H17 -1.165 0.912 2.738 -0.440 0.037 -0.821
H18 1.659 2.325 0.703 1.468 1.949 -1.826
H19 0.754 2.244 2.412 1.440 -0.389 -2.712
H20 1.610 0.750 1.670 -1.168 2.499 -1.197
H21 -1.224 0.817 -1.091 -2.354 -1.500 -0.609
H22 0.120 1.545 -1.321 1.834 0.773 -0.222
H23 1.303 -0.411 -2.299 14.097 9.548 -12.111
H24 -0.385 -1.138 -2.100 2.628 2.166 -0.791
H25 2.186 -2.285 -0.967 -2.887 -0.710 -0.416
H26 1.499 -2.657 -2.496 -0.756 -0.099 1.126
H27 -0.065 -4.796 0.257 -1.483 0.143 -0.409

## C[S@@](=O)[C@@H]1O[C@@H]1[N+](=O)[O-]

Energy above the relaxed shape: 4.652 eV

atom x y z Fx Fy Fz
C1 -0.777 1.602 0.060 -8.732 -1.077 7.840
S2 -0.257 0.551 1.422 0.098 2.750 2.549
O3 -1.463 0.473 2.336 1.285 -0.424 -1.444
C4 -0.164 -0.850 0.477 -2.896 -6.193 -1.172
O5 0.854 -1.826 0.769 -0.972 0.371 -3.342
C6 0.577 -1.495 -0.721 6.709 11.361 14.292
N7 1.608 -0.207 -1.078 -5.749 -8.886 -7.561
O8 1.592 -0.213 -2.340 1.064 2.186 1.370
O9 2.218 0.202 -0.243 4.372 4.250 4.697
H10 -0.052 1.754 -0.499 6.005 1.225 -5.946
H11 -1.027 2.525 0.706 0.175 -1.105 -1.482
H12 -1.783 1.040 -0.144 1.879 1.509 -0.759
H13 -1.257 -1.343 0.608 2.166 1.047 -0.283
H14 0.141 -1.960 -1.336 -5.405 -7.016 -8.759

## C=C(C)CC(=O)/C=C(/O)B(O)O

Energy above the relaxed shape: 0.392 eV

atom x y z Fx Fy Fz
C1 -2.022 -0.020 1.270 2.029 0.022 1.347
C2 -0.941 -0.210 2.078 -0.458 -0.499 -1.452
C3 -1.010 -0.087 3.548 -1.017 -1.749 0.326
C4 0.430 -0.695 1.538 -1.346 0.164 1.108
C5 0.491 -0.687 0.059 1.201 1.480 -0.196
O6 0.457 -1.737 -0.555 -0.306 -0.737 -0.525
C7 0.725 0.655 -0.516 -0.096 -1.857 -3.438
C8 0.877 0.920 -1.891 -0.573 0.081 2.604
O9 1.023 2.243 -2.167 0.162 -0.308 -1.549
B10 0.832 -0.049 -3.165 0.021 -0.506 2.021
O11 0.991 0.638 -4.289 0.112 0.363 -1.985
O12 0.690 -1.376 -3.122 0.030 0.058 -0.622
H13 -1.891 -0.109 0.217 -0.343 -0.070 -0.599
H14 -2.933 0.336 1.702 -0.472 0.010 -0.035
H15 -0.366 0.635 3.930 1.378 1.267 0.560
H16 -2.003 0.190 3.873 -0.329 -0.022 0.021
H17 -0.755 -1.054 4.043 -0.124 0.616 -0.358
H18 1.174 -0.031 1.981 0.188 -0.066 -0.161
H19 0.608 -1.716 1.881 -0.009 0.093 0.088
H20 0.762 1.449 0.153 0.034 1.326 0.967
H21 1.083 2.310 -3.155 -0.010 0.061 1.198
H22 0.978 0.061 -5.066 0.019 0.336 0.228
H23 0.608 -1.699 -2.208 -0.093 -0.061 0.451